Tautomeric equilibria, computed (isolated molecules, 298.15 K, ±0.4 to 1 kcal/mol)

| tautomer A | tautomer B | ΔH (A to B) (kcal/mol) | ΔG (A to B) (kcal/mol) | B at equilibrium (%) |
| --- | --- | --- | --- | --- |
| CC(c1csc(NC(=O)c2cocn2)n1)c1cnn(CC=O)n1 | CC(c1cnn(CC=O)n1)c1csc(=NC(=O)c2cocn2)[nH]1 | 7.7 | 8.4 | <1 |
| CC(c1csc(NC(=O)c2cocn2)n1)c1cnn(CC=O)n1 | CC(c1cnn(C=CO)n1)c1csc(=NC(=O)c2cocn2)[nH]1 | 15.0 | 16.3 | <1 |
| CC(c1csc(NC(=O)c2cocn2)n1)c1cnn(CC=O)n1 | CC(c1csc(NC(=O)c2cocn2)n1)c1cnn(C=CO)n1 | 0.3 | 1.7 | 5 |
| CC(c1csc(NC(=O)c2cocn2)n1)c1cnn(CC=O)n1 | CC(c1csc(N=C(O)c2cocn2)n1)c1cnn(CC=O)n1 | 9.3 | 9.6 | <1 |
| O=C(C=CCS)CBr | OC(C=CCS)=CBr | 6.2 | 6.4 | <1 |